## Bond dissociation enthalpies (computed, gas phase, 298.15 K, ±0.02 eV)

### O=C=Cc1ccco1

{"bond": "C-H", "radicals_formed": "O=C=Cc1cc[c]o1 + [H]", "bond_dissociation_enthalpy_ev": 5.226}
{"bond": "C-H", "radicals_formed": "O=C=Cc1[c]cco1 + [H]", "bond_dissociation_enthalpy_ev": 5.223}
{"bond": "C-H", "radicals_formed": "O=C=Cc1c[c]co1 + [H]", "bond_dissociation_enthalpy_ev": 5.199}
{"bond": "C-C", "radicals_formed": "[CH]=C=O + [c]1ccco1", "bond_dissociation_enthalpy_ev": 5.030}
{"bond": "C-H", "radicals_formed": "O=C=[C]c1ccco1 + [H]", "bond_dissociation_enthalpy_ev": 3.901}

### C=CCC(=S)Cc1ccc(N)cc1

{"bond": "C-H", "radicals_formed": "C=CCC(=S)Cc1c[c]c(N)cc1 + [H]", "bond_dissociation_enthalpy_ev": 4.907}
{"bond": "C-H", "radicals_formed": "C=CCC(=S)Cc1[c]cc(N)cc1 + [H]", "bond_dissociation_enthalpy_ev": 4.879}
{"bond": "C-H", "radicals_formed": "[CH]=CCC(=S)Cc1ccc(N)cc1 + [H]", "bond_dissociation_enthalpy_ev": 4.824}
{"bond": "C-H", "radicals_formed": "C=[C]CC(=S)Cc1ccc(N)cc1 + [H]", "bond_dissociation_enthalpy_ev": 4.685}
{"bond": "C-N", "radicals_formed": "C=CCC(=S)Cc1cc[c]cc1 + [NH2]", "bond_dissociation_enthalpy_ev": 4.526}
{"bond": "N-H", "radicals_formed": "C=CCC(=S)Cc1ccc([NH])cc1 + [H]", "bond_dissociation_enthalpy_ev": 3.930}
{"bond": "C-C", "radicals_formed": "[CH2]C(=S)CC=C + Nc1cc[c]cc1", "bond_dissociation_enthalpy_ev": 3.760}
{"bond": "C-C", "radicals_formed": "[CH]=C + [CH2]C(=S)Cc1ccc(N)cc1", "bond_dissociation_enthalpy_ev": 3.621}
{"bond": "C-H", "radicals_formed": "C=CCC(=S)[CH]c1ccc(N)cc1 + [H]", "bond_dissociation_enthalpy_ev": 3.321}
{"bond": "C-H", "radicals_formed": "C=C[CH]C(=S)Cc1ccc(N)cc1 + [H]", "bond_dissociation_enthalpy_ev": 3.237}
{"bond": "C-C", "radicals_formed": "C=CC[C]=S + [CH2]c1ccc(N)cc1", "bond_dissociation_enthalpy_ev": 3.129}
{"bond": "C-C", "radicals_formed": "[CH2]C=C + Nc1ccc(C[C]=S)cc1", "bond_dissociation_enthalpy_ev": 3.082}

### C#CCCC=S

{"bond": "C-H", "radicals_formed": "[C]#CCCC=S + [H]", "bond_dissociation_enthalpy_ev": 5.787}
{"bond": "C-C", "radicals_formed": "[C]#C + [CH2]CC=S", "bond_dissociation_enthalpy_ev": 5.412}
{"bond": "C-H", "radicals_formed": "C#CCC[C]=S + [H]", "bond_dissociation_enthalpy_ev": 3.977}
{"bond": "C-H", "radicals_formed": "C#C[CH]CC=S + [H]", "bond_dissociation_enthalpy_ev": 3.862}
{"bond": "C-C", "radicals_formed": "C#CC[CH2] + [CH]=S", "bond_dissociation_enthalpy_ev": 3.699}
{"bond": "C-H", "radicals_formed": "C#CC[CH]C=S + [H]", "bond_dissociation_enthalpy_ev": 3.462}
{"bond": "C-C", "radicals_formed": "C#C[CH2] + [CH2]C=S", "bond_dissociation_enthalpy_ev": 2.537}